Computed conformers (gas phase, atoms numbered as in the SMILES, hydrogens last, from a machine-learned potential, ±0.4 kJ/mol)

CSc1cc(C(N)=O)oc1C(C)C:

conformer	shape	relative energy (kJ/mol)
1	C1-S2-C3-C4 -71°; C4-C5-C6-N7 -180°; C5-C6-N7-H18 1°; O9-C10-C11-C12 -68°	0.0
2	C1-S2-C3-C4 -79°; C4-C5-C6-N7 -179°; C5-C6-N7-H18 0°; O9-C10-C11-C12 69°	0.3
3	C1-S2-C3-C4 74°; C4-C5-C6-N7 179°; C5-C6-N7-H18 -179°; O9-C10-C11-C12 115°	4.3
4	C1-S2-C3-C4 -3°; C4-C5-C6-N7 -180°; C5-C6-N7-H18 -1°; O9-C10-C11-C12 117°	8.3
5	C1-S2-C3-C4 88°; C4-C5-C6-N7 11°; C5-C6-N7-H18 172°; O9-C10-C11-C12 59°	11.5

OCCC/N=C\[SiH3]:

conformer	shape	relative energy (kJ/mol)
1	H8-O1-C2-C3 49°; O1-C2-C3-C4 -71°; C2-C3-C4-N5 60°; C3-C4-N5-C6 127°; hydrogen bond O1-H···N5 2.02 Å	0.0
2	H8-O1-C2-C3 48°; O1-C2-C3-C4 -71°; C2-C3-C4-N5 59°; C3-C4-N5-C6 134°; hydrogen bond O1-H···N5 2.01 Å	0.1
3	H8-O1-C2-C3 -73°; O1-C2-C3-C4 46°; C2-C3-C4-N5 41°; C3-C4-N5-C6 112°	6.3
4	H8-O1-C2-C3 169°; O1-C2-C3-C4 -66°; C2-C3-C4-N5 -65°; C3-C4-N5-C6 -132°	9.9

18
OCCC/N=C\[SiH3] conformer 1, 0.0 kJ/mol
O 0.935 -1.844 1.863
C -0.171 -1.077 2.292
C -0.993 -0.517 1.140
C -0.278 0.592 0.375
N 0.974 0.102 -0.183
C 1.201 0.255 -1.431
Si 0.096 1.084 -2.731
H 1.388 -1.312 1.195
H 0.153 -0.252 2.939
H -0.789 -1.741 2.894
H -1.927 -0.110 1.534
H -1.249 -1.329 0.456
H -0.943 1.012 -0.389
H -0.022 1.395 1.070
H 2.156 -0.145 -1.775
H 0.812 0.995 -4.015
H -1.201 0.390 -2.840
H -0.141 2.501 -2.394

18
OCCC/N=C\[SiH3] conformer 2, 0.1 kJ/mol
O 0.621 -0.802 -2.619
C -0.308 0.258 -2.522
C -0.162 1.062 -1.238
C -0.626 0.303 -0.000
N 0.127 -0.933 0.160
C 0.595 -1.232 1.310
Si 0.426 -0.255 2.928
H 0.584 -1.267 -1.773
H -1.337 -0.118 -2.598
H -0.132 0.902 -3.382
H 0.881 1.359 -1.120
H -0.759 1.974 -1.318
H -1.674 0.020 -0.130
H -0.563 0.949 0.884
H 1.148 -2.171 1.351
H 1.054 -1.067 3.984
H 1.116 1.045 2.827
H -0.993 -0.026 3.256

18
OCCC/N=C\[SiH3] conformer 3, 6.3 kJ/mol
O -1.034 1.549 2.249
C -0.949 1.919 0.885
C 0.357 1.470 0.238
C 0.699 0.017 0.568
N -0.495 -0.811 0.507
C -0.596 -1.685 -0.419
Si 0.650 -2.072 -1.796
H -1.190 0.599 2.252
H -1.024 3.005 0.851
H -1.794 1.508 0.329
H 0.269 1.593 -0.844
H 1.181 2.097 0.576
H 1.063 -0.035 1.593
H 1.502 -0.338 -0.088
H -1.522 -2.261 -0.409
H -0.002 -3.030 -2.706
H 1.006 -0.850 -2.542
H 1.879 -2.674 -1.245

18
OCCC/N=C\[SiH3] conformer 4, 9.9 kJ/mol
O 1.794 2.493 0.129
C 1.088 1.964 -0.990
C -0.223 1.410 -0.477
C -0.031 0.218 0.450
N 0.543 -0.896 -0.284
C 0.018 -2.053 -0.152
Si -1.465 -2.554 0.918
H 2.689 2.693 -0.145
H 1.662 1.169 -1.467
H 0.895 2.750 -1.724
H -0.749 2.200 0.063
H -0.844 1.116 -1.324
H -0.986 -0.036 0.928
H 0.675 0.493 1.235
H 0.496 -2.845 -0.732
H -1.631 -4.011 0.764
H -1.239 -2.238 2.341
H -2.695 -1.874 0.467

C=C[C@@H](S/C=C/[S@@](C)=O)C(F)F:

conformer	shape	relative energy (kJ/mol)
1	C1-C2-C3-S4 112°; C2-C3-S4-C5 -72°; C3-S4-C5-C6 173°; C5-C6-S7-C8 -116°; C2-C3-C10-F11 60°	0.0
2	C1-C2-C3-S4 113°; C2-C3-S4-C5 -69°; C3-S4-C5-C6 -175°; C5-C6-S7-C8 -117°; C2-C3-C10-F11 177°	1.0
3	C1-C2-C3-S4 -114°; C2-C3-S4-C5 56°; C3-S4-C5-C6 162°; C5-C6-S7-C8 -116°; C2-C3-C10-F11 -61°	3.3
4	C1-C2-C3-S4 119°; C2-C3-S4-C5 -158°; C3-S4-C5-C6 -164°; C5-C6-S7-C8 -116°; C2-C3-C10-F11 -61°	4.0
5	C1-C2-C3-S4 -110°; C2-C3-S4-C5 -151°; C3-S4-C5-C6 -164°; C5-C6-S7-C8 -116°; C2-C3-C10-F11 -69°	5.6